## Computed conformers (isolated molecules, atoms numbered as in the SMILES, hydrogens last, from a machine-learned potential, ±0.4 kJ/mol)

### CN[C@@H]1NC[C@@H](C#CC(C)(C)C)S1

conformer	shape	relative energy (kJ/mol)
1	C1-N2-C3-N4 -63°	0.0
2	C1-N2-C3-N4 -87°	1.4
3	C1-N2-C3-N4 -178°	2.7
4	C1-N2-C3-N4 -178°	2.8
5	C1-N2-C3-N4 67°	2.9

### COC[C@@H]1CC1=O

conformer	shape	relative energy (kJ/mol)
1	C1-O2-C3-C4 -71°; O2-C3-C4-C5 160°	0.0
2	C1-O2-C3-C4 -180°; O2-C3-C4-C5 -78°	0.4
3	C1-O2-C3-C4 -66°; O2-C3-C4-C5 -69°	2.7
4	C1-O2-C3-C4 91°; O2-C3-C4-C5 46°	3.8
5	C1-O2-C3-C4 -178°; O2-C3-C4-C5 159°	5.0

15
COC[C@@H]1CC1=O conformer 1, 0.0 kJ/mol
C -0.6833 0.6021 -1.9313
O -1.4815 -0.1806 -1.0629
C -1.0734 -0.0854 0.2770
C 0.2446 -0.7744 0.5455
C 1.0420 -0.3527 1.8319
C 1.5072 -0.0331 0.4783
O 2.3297 0.5039 -0.2061
H 0.3543 0.2647 -1.9468
H -1.1116 0.5053 -2.9239
H -0.7032 1.6540 -1.6305
H -1.8566 -0.5578 0.8684
H -1.0002 0.9668 0.5837
H 0.2736 -1.8292 0.2999
H 1.5395 -1.1319 2.3915
H 0.6188 0.4483 2.4252

15
COC[C@@H]1CC1=O conformer 2, 0.4 kJ/mol
C -1.3434 -1.0686 -1.8151
O -1.0858 -0.1253 -0.7993
C -0.1009 -0.5914 0.0941
C 0.1266 0.4491 1.1445
C 1.0016 1.6945 0.7654
C 1.4825 0.6518 1.6733
O 2.3726 0.2251 2.3495
H -2.1182 -0.6549 -2.4529
H -0.4467 -1.2585 -2.4126
H -1.6906 -2.0171 -1.3942
H -0.4224 -1.5319 0.5560
H 0.8348 -0.7928 -0.4450
H -0.7092 0.6483 1.8032
H 1.3909 1.7220 -0.2438
H 0.7083 2.6498 1.1769

15
COC[C@@H]1CC1=O conformer 3, 2.7 kJ/mol
C 0.1073 -0.3330 -2.1690
O -0.8148 -0.7108 -1.1713
C -0.9726 0.2764 -0.1775
C 0.2665 0.4964 0.6553
C 0.6834 -0.6626 1.6272
C 0.1230 0.5997 2.1134
O -0.2371 1.2596 3.0439
H 0.0616 -1.0867 -2.9491
H -0.1532 0.6414 -2.5942
H 1.1281 -0.2872 -1.7810
H -1.2807 1.2250 -0.6312
H -1.7848 -0.0735 0.4589
H 1.0804 1.0457 0.1988
H 0.0532 -1.5422 1.6126
H 1.7398 -0.8482 1.7633

15
COC[C@@H]1CC1=O conformer 4, 3.8 kJ/mol
C 1.1855 -0.9536 1.3584
O 1.3342 -0.2302 0.1482
C 0.4430 -0.6631 -0.8559
C -0.8537 0.1129 -0.8377
C -0.7908 1.6759 -0.7210
C -1.3125 0.8354 0.3585
O -1.7690 0.7773 1.4634
H 1.8784 -0.5186 2.0724
H 0.1713 -0.8801 1.7544
H 1.4378 -2.0065 1.2071
H 0.9437 -0.5033 -1.8116
H 0.2397 -1.7335 -0.7518
H -1.6304 -0.2664 -1.4922
H 0.1950 2.0959 -0.5665
H -1.4720 2.2581 -1.3256